**Enthalpies of isomers of C14H10ClF2N3OS, calculated (gas phase, 298.15 K, ±0.3 kcal/mol)**

isomer: enthalpy above the lowest of these (kcal/mol)
C#C[C@@]1(OCc2cnsc2)c2nncc(Cl)c2C[C@H]1C(F)F: 0.0
C#C[C@@]1(OCc2cnsc2)c2nncc(Cl)c2C[C@@H]1C(F)F: 0.9